**Calculated isomers (gas phase, 298.15 K)**

C12H15F3N2O4S (±0.04 eV):

isomer,enthalpy above the lowest of these (eV)
CCO[C@@H](C(=O)NC=O)[C@@](C)(COC(F)(F)F)c1cscn1,0.000
N[C@@H](CCO)c1cc(S(=O)(=O)C/C=N\O)ccc1C(F)(F)F,2.317

C19H22FNO3 (±0.015 eV):

isomer,enthalpy above the lowest of these (eV)
CCOc1nc2c(o1)CC[C@@H](C[C@@H]1CCc3cccc(F)c3O1)C2,0.000
CCOc1nc2c(o1)CC[C@@H](C[C@H]1CCc3cccc(F)c3O1)C2,0.010

C11H14NO2P (±0.011 eV):

isomer,enthalpy above the lowest of these (eV)
CP(C)[C@@H]1COC(=O)[C@H]1c1ccncc1,0.000
CP(C)[C@@H]1COC(=O)[C@@H]1c1ccncc1,0.096